Isomers of C9H18N2, calculated (isolated molecules, 298.15 K, from a machine-learned potential, ±0.9 kJ/mol):

isomer	enthalpy above the lowest of these (kJ/mol)
C[C@H]1C[C@@H]2CCNCN[C@@H]2C1	15
C[C@H]1C[C@H]2CCNCN[C@@H]2C1	9
C[C@H]1C[C@@H]2CCNCN[C@H]2C1	9
C[C@H]1C[C@H]2CCNCN[C@H]2C1	0